Bond lengths and angles (computed, isolated molecules, atoms numbered as in the SMILES, hydrogens last)

C[Si](C)(C)/C=C/C=N/CC(=O)O

| bond | length (Å) |
| --- | --- |
| C1-Si2 | 1.866 |
| Si2-C3 | 1.864 |
| Si2-C4 | 1.867 |
| Si2-C5 | 1.870 |
| C5=C6 | 1.344 |
| C6-C7 | 1.456 |
| C7=N8 | 1.275 |
| N8-C9 | 1.449 |
| C9-C10 | 1.522 |
| C10=O11 | 1.198 |
| C10-O12 | 1.338 |

| angle | value (degrees) |
| --- | --- |
| C1-Si2-C3 | 110.7 |
| C1-Si2-C4 | 109.8 |
| C1-Si2-C5 | 108.3 |
| C3-Si2-C4 | 110.6 |
| C3-Si2-C5 | 109.0 |
| C4-Si2-C5 | 108.4 |
| Si2-C5-C6 | 124.9 |
| C5-C6-C7 | 122.4 |
| C6-C7-N8 | 121.8 |
| C7-N8-C9 | 117.9 |
| N8-C9-C10 | 110.8 |
| C9-C10-O11 | 122.7 |
| C9-C10-O12 | 114.6 |
| O11-C10-O12 | 122.8 |

C[Si](C)(C)/C=C\C=N/CC(=O)O

| bond | length (Å) |
| --- | --- |
| C1-Si2 | 1.867 |
| Si2-C3 | 1.864 |
| Si2-C4 | 1.867 |
| Si2-C5 | 1.885 |
| C5=C6 | 1.347 |
| C6-C7 | 1.460 |
| C7=N8 | 1.278 |
| N8-C9 | 1.453 |
| C9-C10 | 1.523 |
| C10=O11 | 1.199 |
| C10-O12 | 1.335 |

| angle | value (degrees) |
| --- | --- |
| C1-Si2-C3 | 109.7 |
| C1-Si2-C4 | 110.8 |
| C1-Si2-C5 | 110.5 |
| C3-Si2-C4 | 109.7 |
| C3-Si2-C5 | 105.9 |
| C4-Si2-C5 | 110.2 |
| Si2-C5-C6 | 129.3 |
| C5-C6-C7 | 122.9 |
| C6-C7-N8 | 127.3 |
| C7-N8-C9 | 119.9 |
| N8-C9-C10 | 110.4 |
| C9-C10-O11 | 122.2 |
| C9-C10-O12 | 114.7 |
| O11-C10-O12 | 123.1 |

C[Si](C)(C)/C=C/C=N\CF

| bond | length (Å) |
| --- | --- |
| C1-Si2 | 1.868 |
| Si2-C3 | 1.865 |
| Si2-C4 | 1.868 |
| Si2-C5 | 1.867 |
| C5=C6 | 1.345 |
| C6-C7 | 1.469 |
| C7=N8 | 1.274 |
| N8-C9 | 1.411 |
| C9-F10 | 1.397 |

| angle | value (degrees) |
| --- | --- |
| C1-Si2-C3 | 110.2 |
| C1-Si2-C4 | 109.5 |
| C1-Si2-C5 | 108.9 |
| C3-Si2-C4 | 110.7 |
| C3-Si2-C5 | 109.2 |
| C4-Si2-C5 | 108.5 |
| Si2-C5-C6 | 124.4 |
| C5-C6-C7 | 120.0 |
| C6-C7-N8 | 131.6 |
| C7-N8-C9 | 126.9 |
| N8-C9-F10 | 117.3 |

C[Si](C)(C)/C=C\C=N/CF

| bond | length (Å) |
| --- | --- |
| C1-Si2 | 1.867 |
| Si2-C3 | 1.869 |
| Si2-C4 | 1.869 |
| Si2-C5 | 1.881 |
| C5=C6 | 1.348 |
| C6-C7 | 1.467 |
| C7=N8 | 1.275 |
| N8-C9 | 1.411 |
| C9-F10 | 1.396 |

| angle | value (degrees) |
| --- | --- |
| C1-Si2-C3 | 109.2 |
| C1-Si2-C4 | 109.1 |
| C1-Si2-C5 | 106.1 |
| C3-Si2-C4 | 110.5 |
| C3-Si2-C5 | 111.0 |
| C4-Si2-C5 | 110.9 |
| Si2-C5-C6 | 129.8 |
| C5-C6-C7 | 121.1 |
| C6-C7-N8 | 131.4 |
| C7-N8-C9 | 127.1 |
| N8-C9-F10 | 117.5 |